A distorted molecule, computed positions (Å) and forces (kcal/mol/Å, ±0.2). Atoms in the order of the SMILES, hydrogens last

C=CC[C@](N)(O)C(C)=O

Energy above the relaxed shape: 51.1 kcal/mol

{"atoms": ["C", "C", "C", "C", "N", "O", "C", "C", "O", "H", "H", "H", "H", "H", "H", "H", "H", "H", "H", "H"],
 "positions": [[1.766, 0.21, 2.369], [1.543, -0.481, 1.152], [0.863, 0.227, 0.025], [-0.215, -0.562, -0.36], [-1.266, -0.439, 0.744], [0.032, -1.955, -0.641], [-0.868, -0.053, -1.623], [-1.492, 1.364, -1.46], [-0.681, -0.405, -2.732], [1.406, 1.125, 2.655], [2.315, -0.352, 3.142], [1.955, -1.411, 1.132], [0.87, 1.325, 0.305], [1.599, 0.21, -0.879], [-2.008, -1.124, 0.586], [-0.817, -0.729, 1.541], [-0.048, -2.047, -1.568], [-2.537, 1.355, -0.998], [-1.62, 1.866, -2.556], [-0.896, 1.989, -0.918]],
 "forces": [[16.6, -110.8, -59.1], [9.1, 120.6, 97.5], [154.1, 41.1, -8.7], [-163.5, -72.7, -13.1], [-9.0, 3.8, -77.3], [21.7, 21.7, 52.4], [-14.2, 118.6, 37.4], [-84.3, -19.4, -80.8], [13.2, -59.6, -46.7], [-20.2, 51.8, 3.3], [-7.3, 9.0, -8.6], [17.7, -57.4, -16.6], [-28.2, -32.6, -10.4], [-20.1, 0.3, 30.0], [7.0, 5.8, -3.7], [28.6, -16.3, 56.9], [-0.3, -3.8, -38.9], [35.4, -2.4, -10.9], [8.3, -32.8, 58.2], [35.5, 35.2, 38.9]]}